Conformers (calculated, isolated molecules, atoms numbered as in the SMILES, hydrogens last, machine-learned potential, ±0.1 kcal/mol)

**CC(C)c1ccc(Cl)c(C#N)c1[C@H](F)C(=O)c1nsc(Cl)n1**

conformer,shape,energy above the lowest (kcal/mol)
1,C1-C2-C4-C5 -68°; C9-C12-C13-F14 -118°; C12-C13-C15-O16 119°; C13-C15-C17-N18 -13°,0.00
2,C1-C2-C4-C5 -59°; C9-C12-C13-F14 -125°; C12-C13-C15-O16 -10°; C13-C15-C17-N18 25°,1.83
3,C1-C2-C4-C5 -56°; C9-C12-C13-F14 -127°; C12-C13-C15-O16 -4°; C13-C15-C17-N18 22°,1.85
4,C1-C2-C4-C5 65°; C9-C12-C13-F14 -124°; C12-C13-C15-O16 -14°; C13-C15-C17-N18 -150°,2.01

**CC(=O)OCCCC1CC1**

conformer,shape,energy above the lowest (kcal/mol)
1,C1-C2-O4-C5 -180°; C2-O4-C5-C6 177°; O4-C5-C6-C7 -60°; C5-C6-C7-C8 -60°; C6-C7-C8-C9 90°,0.00
2,C1-C2-O4-C5 180°; C2-O4-C5-C6 -83°; O4-C5-C6-C7 -57°; C5-C6-C7-C8 -62°; C6-C7-C8-C9 159°,0.15
3,C1-C2-O4-C5 180°; C2-O4-C5-C6 -179°; O4-C5-C6-C7 64°; C5-C6-C7-C8 179°; C6-C7-C8-C9 154°,0.15
4,C1-C2-O4-C5 -180°; C2-O4-C5-C6 179°; O4-C5-C6-C7 -64°; C5-C6-C7-C8 -178°; C6-C7-C8-C9 83°,0.24
5,C1-C2-O4-C5 179°; C2-O4-C5-C6 -83°; O4-C5-C6-C7 -60°; C5-C6-C7-C8 179°; C6-C7-C8-C9 -82°,0.33

**C=CCc1ncccc1C=C**

conformer,shape,energy above the lowest (kcal/mol)
1,C1-C2-C3-C4 -125°; C2-C3-C4-N5 -93°; C8-C9-C10-C11 -33°,0.00
2,C1-C2-C3-C4 2°; C2-C3-C4-N5 -98°; C8-C9-C10-C11 -31°,0.09
3,C1-C2-C3-C4 -123°; C2-C3-C4-N5 -99°; C8-C9-C10-C11 25°,0.48
4,C1-C2-C3-C4 1°; C2-C3-C4-N5 -103°; C8-C9-C10-C11 21°,0.58
5,C1-C2-C3-C4 -117°; C2-C3-C4-N5 104°; C8-C9-C10-C11 -29°,0.74

**C[Si](C)(C)[C@H](N)CCCO**

conformer,shape,energy above the lowest (kcal/mol)
1,C1-Si2-C5-N6 -173°; Si2-C5-N6-H21 58°; Si2-C5-C7-C8 -159°; C5-C7-C8-C9 -72°; C7-C8-C9-O10 74°; hydrogen bond O10-H···N6 1.85 Å,0.00
2,C1-Si2-C5-N6 -65°; Si2-C5-N6-H21 -71°; Si2-C5-C7-C8 -178°; C5-C7-C8-C9 61°; C7-C8-C9-O10 58°,2.98
3,C1-Si2-C5-N6 68°; Si2-C5-N6-H21 175°; Si2-C5-C7-C8 -176°; C5-C7-C8-C9 176°; C7-C8-C9-O10 177°,3.17
4,C1-Si2-C5-N6 -52°; Si2-C5-N6-H21 175°; Si2-C5-C7-C8 -175°; C5-C7-C8-C9 174°; C7-C8-C9-O10 66°,3.23
5,C1-Si2-C5-N6 167°; Si2-C5-N6-H21 -68°; Si2-C5-C7-C8 62°; C5-C7-C8-C9 177°; C7-C8-C9-O10 -179°,3.32

**C[C@]12CSC[C@]1(S(=O)(=O)Nc1nnno1)C[C@@H](C(F)(F)F)C2**

conformer,shape,energy above the lowest (kcal/mol)
1,C5-C6-S7-O8 111°; C6-S7-N10-C11 -76°; S7-N10-C11-N12 163°; C16-C17-C18-F19 -56°,0.00
2,C5-C6-S7-O8 102°; C6-S7-N10-C11 -78°; S7-N10-C11-N12 15°; C16-C17-C18-F19 -173°,0.21
3,C5-C6-S7-O8 142°; C6-S7-N10-C11 69°; S7-N10-C11-N12 -14°; C16-C17-C18-F19 -60°,0.29
4,C5-C6-S7-O8 142°; C6-S7-N10-C11 69°; S7-N10-C11-N12 -177°; C16-C17-C18-F19 180°,1.03

**C[C@]12CSC[C@@]1(S(=O)(=O)Nc1nnno1)C[C@@H](C(F)(F)F)C2**

conformer,shape,energy above the lowest (kcal/mol)
1,C5-C6-S7-O8 -43°; C6-S7-N10-C11 105°; S7-N10-C11-N12 148°; C16-C17-C18-F19 -179°,0.00
2,C5-C6-S7-O8 -46°; C6-S7-N10-C11 -101°; S7-N10-C11-N12 -147°; C16-C17-C18-F19 -58°,0.36
3,C5-C6-S7-O8 -45°; C6-S7-N10-C11 -94°; S7-N10-C11-N12 33°; C16-C17-C18-F19 62°,0.68
4,C5-C6-S7-O8 -58°; C6-S7-N10-C11 89°; S7-N10-C11-N12 -29°; C16-C17-C18-F19 178°,1.19
5,C5-C6-S7-O8 -164°; C6-S7-N10-C11 105°; S7-N10-C11-N12 148°; C16-C17-C18-F19 -179°,1.48